Enthalpies of isomers (calculated, isolated molecules, 298.15 K, from a machine-learned potential, ±1 kJ/mol)

C11H12N2OS:

| isomer | relative enthalpy (kJ/mol) |
| --- | --- |
| C=C[C@@H](S/C=C\C(N)=O)c1ccncc1 | 0.0 |
| C=C[C@@H](S/C=C/C(N)=O)c1ccncc1 | 0.2 |

C15H22Si:

| isomer | relative enthalpy (kJ/mol) |
| --- | --- |
| Cc1ccc([C@@H]2C[C@H]2/C=C/[Si](C)(C)C)cc1 | 0.0 |
| Cc1ccc([C@@H]2C[C@@H]2/C=C/[Si](C)(C)C)cc1 | 2.1 |
| Cc1ccc([C@@H]2C[C@H]2/C=C\[Si](C)(C)C)cc1 | 4.9 |
| Cc1ccc([C@@H]2C[C@@H]2/C=C\[Si](C)(C)C)cc1 | 10.5 |

C9H10O4S:

| isomer | relative enthalpy (kJ/mol) |
| --- | --- |
| C[S@@](=O)[C@@H]1C(=O)OC[C@H]1c1ccco1 | 0.0 |
| C[S@@](=O)[C@H]1C(=O)OC[C@@H]1c1ccco1 | 0.0 |
| C[S@@](=O)[C@@H]1C(=O)OC[C@@H]1c1ccco1 | 0.5 |
| C[S@@](=O)[C@H]1C(=O)OC[C@H]1c1ccco1 | 6.2 |